**Reaction thermochemistry, computed (gas phase, 298.15 K, from a machine-learned potential, ±2 kJ/mol)**

reaction	heat of reaction (kJ/mol)
C=CC=N[SiH3] + C -> C=C + CC=N[SiH3]	31
C=CC=N[SiH3] + BrBr -> [SiH3]N=CC(Br)CBr	-104
C=CC=N[SiH3] + Br -> CC(Br)C=N[SiH3]	-65
C=CC=N[SiH3] + Cl -> [SiH3]N=CCCCl	-44
C=CC=N[SiH3] + Cl -> CC(Cl)C=N[SiH3]	-55
C=CC=N[SiH3] + Br -> [SiH3]N=CCCBr	-54
C=CC=N[SiH3] + [H][H] -> CCC=N[SiH3]	-114
C=CC=N[SiH3] + O -> OCCC=N[SiH3]	-36
C=CC=N[Si](C)(C)C + [H][H] -> CCC=N[Si](C)(C)C	-127
C=CC=N[Si](C)(C)C + O -> CC(O)C=N[Si](C)(C)C	-65
C=CC=N[Si](C)(C)C + O -> C[Si](C)(C)N=CCCO	-51
C=CC=N[Si](C)(C)C + Cl -> CC(Cl)C=N[Si](C)(C)C	-71
C=CC=N[Si](C)(C)C + BrBr -> C[Si](C)(C)N=CC(Br)CBr	-122
C=CC=N[Si](C)(C)C + Br -> C[Si](C)(C)N=CCCBr	-69
C=CC=N[Si](C)(C)C + [H][H] -> C=CCN[Si](C)(C)C	-102
C=CC=Nc1ccco1 + BrBr -> BrCC(Br)C=Nc1ccco1	-100
C=CC=Nc1ccco1 + Cl -> CC(Cl)C=Nc1ccco1	-51
C=CC=Nc1ccco1 + C -> C=CC + C=Nc1ccco1	49
C=CC=Nc1ccco1 + O[N+](=O)[O-] -> C=CC=Nc1cc([N+](=O)[O-])co1 + O	-113
C=CC=Nc1ccco1 + Cl -> ClCCC=Nc1ccco1	-46
C=CC=Nc1ccco1 + C -> C=C + CC=Nc1ccco1	35
C=CC=Nc1ccco1 + O -> OCCC=Nc1ccco1	-30
C=CC=Nc1ccco1 + C=CC=C -> C1=CCC(C=Nc2ccco2)CC1	-149
C=CN=CC=CC1CC1 + Br -> CC(Br)N=CC=CC1CC1	-65
C=CN=CC=CC1CC1 + C -> C=CC1CC1 + C=CN=CC	43
C=CN=CC=CC1CC1 + C=CC=C -> C(=CC1CC1)C=NC1CC=CCC1	-151
C=CN=CC=CC1CC1 + Br -> BrCCN=CC=CC1CC1	-48
C=CN=CC=CC1CC1 + BrBr -> BrCC(Br)N=CC=CC1CC1	-102
C=CN=CC=CC1CC1 + C=CC=C -> C=CN=CC1CC=CCC1C1CC1	-142
C=CN=CC=CC1CC1 + O -> OCCN=CC=CC1CC1	-25
C=CN=CC=CC1CC1 + ClCl -> C=CN=CC=CC1CC1Cl + Cl	-113
CC#CC=CC=N + O -> CC#CC(O)CC=N	-17
CC#CC=CC=N + Cl -> CC#CC(Cl)CC=N	-25
CC#CC=CC=N + C -> C=N + CC#CC=CC	43
CC#CC=CC=N + Cl -> CC#CCC(Cl)C=N	-33
CC#CC=CC=N + ClCl -> N=CC=CC#CCCl + Cl	-99
CC#CC=CC=N + O -> CC#CCC(O)C=N	-31
CC#CC=CC=N + [H][H] -> CC#CCCC=N	-99
CC#CC=CC=N + BrBr -> CC#CC(Br)C(Br)C=N	-78
CC(=O)C=CC=N + C -> C=CC(C)=O + CC=N	32
CC(=O)C=CC=N + [H][H] -> CC(O)C=CC=N	-54
CC(=O)C=CC=N + [H][H] -> CC(=O)C=CCN	-85
CC(=O)C=CC=N + BrBr -> CC(=O)C(Br)C(Br)C=N	-94
CC(=O)C=CC=N + C -> CC=CC=N + CC=O	37
CC(=O)C=CC=N + [H][H] -> CC(=O)CCC=N	-114
CC(=O)C=CC=N + ClCl -> N=CC=CC(=O)CCl + Cl	-99
CC(=O)C=CC=N + CO -> COC(C)(O)C=CC=N	-27
CC(=O)C=CC=NC#N + C#N -> CC(O)(C#N)C=CC=NC#N	-33
CC(=O)C=CC=NC#N + [H][H] -> CC(=O)C=CCNC#N	-90
CC(=O)C=CC=NC#N + [H][H] -> CC(=O)CCC=NC#N	-113
CC(=O)C=CC=NC#N + CN -> CN=C(C)C=CC=NC#N + O	-14
CC(=O)C=CC=NC#N + C=CC=C -> CC(=O)C1CC=CCC1C=NC#N	-157
CC(=O)C=CC=NC#N + NO -> CC(C=CC=NC#N)=NO + O	-62
CC(=O)C=CC=NC#N + O -> CC(=O)C(O)CC=NC#N	-36
CC(=O)C=CC=NC#N + Br -> CC(=O)C(Br)CC=NC#N	-55
CC(=O)CC=CC=N + Br -> CC(=O)CC(Br)CC=N	-57
CC(=O)CC=CC=N + Cl -> CC(=O)CC(Cl)CC=N	-53
CC(=O)CC=CC=N + [H][H] -> CC(=O)CC=CCN	-79
CC(=O)CC=CC=N + BrBr -> CC(=O)CC(Br)C(Br)C=N	-102
CC(=O)CC=CC=N + Br -> CC(=O)CCC(Br)C=N	-59
CC(=O)CC=CC=N + O -> CC(=O)CCC(O)C=N	-47
CC(=O)CC=CC=N + CN -> CN=C(C)CC=CC=N + O	-2
CC(=O)CC=CC=N + CO -> COC(C)(O)CC=CC=N	-36
CC(=O)OC=CC=N + BrBr -> CC(=O)OC(Br)C(Br)C=N	-96
CC(=O)OC=CC=N + [H][H] -> CC(=O)OCCC=N	-111
CC(=O)OC=CC=N + Br -> CC(=O)OC(Br)CC=N	-51
CC(=O)OC=CC=N + O -> CC(=O)OCC(O)C=N	-40
CC(=O)OC=CC=N + C=CC=C -> CC(=O)OC1CC=CCC1C=N	-163
CC(=O)OC=CC=N + ClCl -> N=CC=COC(=O)CCl + Cl	-94
CC(=O)OC=CC=N + Cl -> CC(=O)OC(Cl)CC=N	-52
CC(=O)OC=CC=N + O -> CC(=O)OC(O)CC=N	-66
CC(=O)OC=CC=NF + Br -> CC(=O)OC(Br)CC=NF	-52
CC(=O)OC=CC=NF + [H][H] -> CC(=O)OC=CCNF	-50
CC(=O)OC=CC=NF + C=CC=C -> CC(=O)OC1CC=CCC1C=NF	-165
CC(=O)OC=CC=NF + Cl -> CC(=O)OC(Cl)CC=NF	-47
CC(=O)OC=CC=NF + Cl -> CC(=O)OCC(Cl)C=NF	-38
CC(=O)OC=CC=NF + ClCl -> O=C(CCl)OC=CC=NF + Cl	-89
CC(=O)OC=CC=NF + BrBr -> CC(=O)OC(Br)C(Br)C=NF	-86
CC(=O)OC=CC=NF + C -> C=COC(C)=O + CC=NF	25
CC(C)(C)C=CC=N + Cl -> CC(C)(C)CC(Cl)C=N	-37
CC(C)(C)C=CC=N + Br -> CC(C)(C)CC(Br)C=N	-48
CC(C)(C)C=CC=N + Br -> CC(C)(C)C(Br)CC=N	-52
CC(C)(C)C=CC=N + ClCl -> CC(C)(C=CC=N)CCl + Cl	-118
CC(C)(C)C=CC=N + C=CC=C -> CC(C)(C)C1CC=CCC1C=N	-130
CC(C)(C)C=CC=N + O -> CC(C)(C)CC(O)C=N	-31
CC(C)(C)C=CC=N + [H][H] -> CC(C)(C)C=CCN	-77
CC(C)(C)C=CC=N + Cl -> CC(C)(C)C(Cl)CC=N	-45
CCC=CC=N + Cl -> CCCC(Cl)C=N	-44
CCC=CC=N + Cl -> CCC(Cl)CC=N	-51
CCC=CC=N + C -> C=CCC + CC=N	35
CCC=CC=N + C -> C=N + CC=CCC	48
CCC=CC=N + Br -> CCCC(Br)C=N	-54
CCC=CC=N + ClCl -> N=CC=CCCCl + Cl	-118
CCC=CC=N + O -> CCC(O)CC=N	-42
CCC=CC=N + Br -> CCC(Br)CC=N	-57